**Computed reaction thermochemistry (gas phase, 298.15 K, ±0.8 kcal/mol)**

reaction                                                                                                      type                                             heat of reaction (kcal/mol)
O=Cc1ccc([N+](=O)[O-])nn1 + O[N+](=O)[O-] (nitric acid) -> O=Cc1nnc([N+](=O)[O-])cc1[N+](=O)[O-] + O (water)  nitration of the aromatic ring with nitric acid  -15.9
O=Cc1ccc([N+](=O)[O-])nn1 + ClCl (chlorine) -> O=Cc1nnc([N+](=O)[O-])cc1Cl + Cl (hydrogen chloride)           chlorination of the aromatic ring                -23.2